# Calculated conformers of C#Cc1ccc(Cl)c(NC(=O)[C@H]2CCC[C@H]2[N+](=O)[O-])c1CC (isolated molecules, atoms numbered as in the SMILES, hydrogens last, ±0.4 kJ/mol)

| conformer | shape | ΔE (kJ/mol) |
| --- | --- | --- |
| 1 | C6-C8-N9-C10 -111°; C8-N9-C10-O11 -9°; N9-C10-C12-C13 25°; C15-C16-N17-O18 -87°; C8-C20-C21-C22 82° | 0.0 |
| 2 | C6-C8-N9-C10 107°; C8-N9-C10-O11 7°; N9-C10-C12-C13 100°; C15-C16-N17-O18 154°; C8-C20-C21-C22 107° | 0.3 |
| 3 | C6-C8-N9-C10 110°; C8-N9-C10-O11 15°; N9-C10-C12-C13 29°; C15-C16-N17-O18 -86°; C8-C20-C21-C22 -87° | 3.2 |
| 4 | C6-C8-N9-C10 -71°; C8-N9-C10-O11 -6°; N9-C10-C12-C13 164°; C15-C16-N17-O18 -21°; C8-C20-C21-C22 88°; hydrogen bond N9-H···O19 2.14 Å | 5.2 |